## Bond lengths and angles of C=C(/C=C/c1ccc(Cl)cc1)OC (computed, isolated molecules, atoms numbered as in the SMILES, hydrogens last)

bond     length (Å)
C1=C2    1.345
C2-C3    1.457
C3=C4    1.342
C4-C5    1.463
C5:C6    1.401
C6:C7    1.386
C7:C8    1.391
C8-Cl9   1.731
C8:C10   1.386
C10:C11  1.389
C2-O12   1.356
O12-C13  1.414
C11:C5   1.398

angle       value (degrees)
C1-C2-C3    121.7
C1-C2-O12   125.2
C3-C2-O12   113.1
C2-C3-C4    123.9
C3-C4-C5    126.1
C4-C5-C6    123.3
C4-C5-C11   118.7
C6-C5-C11   118.0
C5-C6-C7    121.2
C6-C7-C8    119.4
C7-C8-Cl9   119.4
C7-C8-C10   120.9
Cl9-C8-C10  119.7
C8-C10-C11  119.0